# Geometry (calculated, gas phase, Å, at the energy minimum)

## O=C[C@@H]1N[C@@H]1[N+](=O)[O-], C3H4N2O3

12
O=C[C@@H]1N[C@@H]1[N+](=O)[O-]
H -0.27 -0.07 -1.69
O -0.11 -1.97 -0.51
N 0.76 -1.39 0.13
H -1.81 -0.40 0.15
N 0.37 0.62 -1.29
C -1.43 0.55 0.55
C 1.01 0.04 -0.16
O 1.45 -1.89 1.00
C -0.10 1.00 0.06
H 2.04 0.28 0.07
O -2.07 1.22 1.32
H 0.17 2.00 0.37

Rotational constants (GHz): 3.575, 1.544, 1.361

## N[C@@H]1C[C@@]2(C(=O)n3cnnn3)O[C@@H](Cl)C[C@@H]12, C8H10ClN5O2

26
N[C@@H]1C[C@@]2(C(=O)n3cnnn3)O[C@@H](Cl)C[C@@H]12
N 1.01 2.13 -0.36
C 1.08 -1.65 0.08
H 2.00 -1.32 -0.40
H 2.12 -1.14 1.97
C -1.53 -1.43 -0.24
H -1.95 -0.58 1.80
C -1.78 -0.28 0.77
N -2.37 -1.31 -1.42
H -2.13 -2.03 -2.09
H -2.55 0.41 0.43
H -3.34 -1.46 -1.17
H 0.06 -0.58 -1.54
H 0.76 4.24 -0.59
C -0.27 1.69 0.09
C -0.10 -0.89 -0.51
O 0.57 0.08 1.59
H -1.52 -2.42 0.22
N 3.02 2.04 -1.03
Cl 0.22 -2.35 2.60
N 2.06 1.30 -0.59
C 1.40 3.38 -0.68
C -0.36 0.25 0.52
N 2.64 3.36 -1.09
H 0.98 -2.73 -0.00
O -1.17 2.48 0.10
C 1.13 -1.19 1.53

Rotational constants (GHz): 0.795, 0.365, 0.307

## N[C@@H]1C[C@]2(C(=O)n3cnnn3)O[C@@H](Cl)C[C@@H]12, C8H10ClN5O2

26
N[C@@H]1C[C@]2(C(=O)n3cnnn3)O[C@@H](Cl)C[C@@H]12
C 0.05 -0.47 -0.05
C 0.61 0.91 -0.39
N 1.78 0.86 -1.19
O 0.16 1.97 -0.08
H -0.37 1.11 2.20
C 0.87 -0.70 2.02
H -4.03 -0.10 -0.01
C -0.52 0.03 2.17
N 2.21 -0.27 -1.82
O 1.03 -1.17 0.69
H -3.42 -1.61 -0.19
Cl 2.21 0.42 2.44
H -0.68 -0.56 -2.20
C 2.64 1.85 -1.49
N -3.36 -0.66 -0.52
C -2.03 -0.14 -0.38
H -1.09 -1.97 -1.18
H -1.33 -1.52 1.01
N 3.57 1.39 -2.27
H 0.99 -1.55 2.69
H -1.02 -0.30 3.07
H 2.54 2.86 -1.12
C -1.13 -0.45 0.87
N 3.27 0.06 -2.46
C -0.91 -0.90 -1.19
H -2.03 0.92 -0.63

Rotational constants (GHz): 0.677, 0.444, 0.325